## Bond dissociation enthalpy by substituent (calculated, gas phase, 298.15 K, ±0.6 kcal/mol)

substituent	molecule	product	bond dissociation enthalpy (kcal/mol)
acetyl	CC(=O)C(C)(C)CCc1ccccc1	[CH2]C(C)(CCc1ccccc1)C(C)=O + [H]	101.3
aminomethyl	CC(C)(CN)CCc1ccccc1	[CH2]C(C)(CN)CCc1ccccc1 + [H]	102.0
cyclopropyl	CC(C)(CCc1ccccc1)C1CC1	[CH2]C(C)(CCc1ccccc1)C1CC1 + [H]	101.9
dimethylamino	CN(C)C(C)(C)CCc1ccccc1	[CH2]C(C)(CCc1ccccc1)N(C)C + [H]	101.2
acetoxy	CC(=O)OC(C)(C)CCc1ccccc1	[CH2]C(C)(CCc1ccccc1)OC(C)=O + [H]	103.2
vinyl	C=CC(C)(C)CCc1ccccc1	[CH2]C(C)(C=C)CCc1ccccc1 + [H]	102.4
cyano	CC(C)(C#N)CCc1ccccc1	[CH2]C(C)(C#N)CCc1ccccc1 + [H]	103.1
methyl	CC(C)(C)CCc1ccccc1	[CH2]C(C)(C)CCc1ccccc1 + [H]	101.9